Computed reaction energies (gas phase, 298.15 K, machine-learned potential, ±4 kJ/mol):

| reaction | ΔH (kJ/mol) | Gibbs energy of reaction (kJ/mol) |
| --- | --- | --- |
| FC(F)(F)c1ccc(CC(=S)OCC2CO2)cc1 + water, O -> OCC(O)COC(=S)Cc1ccc(C(F)(F)F)cc1 | -95.5 | -49.0 |
| FC(F)(F)c1ccc(CC(=S)OCC2CO2)cc1 + nitric acid, O[N+](=O)[O-] -> O=[N+]([O-])c1cc(CC(=S)OCC2CO2)ccc1C(F)(F)F + water, O | -92.5 | -82.1 |
| FC(F)(F)c1ccc(CC(=S)OCC2CO2)cc1 + chlorine, ClCl -> FC(F)(F)c1ccc(CC(=S)OCC2OC2Cl)cc1 + hydrogen chloride, Cl | -124.8 | -118.9 |
| FC(F)(F)c1ccc(CC(=S)OCC2CO2)cc1 + methane, C -> CCc1ccc(C(F)(F)F)cc1 + S=COCC1CO1 | 34.8 | 20.5 |
| FC(F)(F)c1ccc(CC(=S)OCC2CO2)cc1 + nitric acid, O[N+](=O)[O-] -> O=[N+]([O-])c1cc(C(F)(F)F)ccc1CC(=S)OCC1CO1 + water, O | -107.4 | -99.0 |
| FC(F)(F)c1ccc(CC(=S)OCC2CO2)cc1 + chlorine, ClCl -> FC(F)(F)c1ccc(CC(=S)OCC2CO2)c(Cl)c1 + hydrogen chloride, Cl | -119.4 | -114.5 |
| FC(F)(F)c1ccc(CC(=S)OCC2CO2)cc1 + chlorine, ClCl -> FC(F)(F)c1ccc(CC(=S)OCC2(Cl)CO2)cc1 + hydrogen chloride, Cl | -131.1 | -124.8 |
| FC(F)(F)c1ccc(CC(=S)OCC2CO2)cc1 + chlorine, ClCl -> FC(F)(F)c1ccc(CC(=S)OCC2CO2)cc1Cl + hydrogen chloride, Cl | -108.8 | -104.6 |